# Enthalpies of homolysis, calculated (isolated molecules, 298.15 K, ±2 kJ/mol)

## O=C(O)c1ccc(C(F)(F)F)cn1

bond	radicals formed	enthalpy of homolysis (kJ/mol)
C-O	O=[C]c1ccc(C(F)(F)F)cn1 + hydroxyl radical, [OH]	472.0
C-C	O=[C]O + FC(F)(F)c1cc[c]nc1	425.4
C-C	O=C(O)c1cc[c]cn1 + F[C](F)F	456.5
C-F	O=C(O)c1ccc([C](F)F)cn1 + fluorine atom, [F]	490.0
O-H	[O]C(=O)c1ccc(C(F)(F)F)cn1 + hydrogen atom, [H]	472.9
C-H	O=C(O)c1[c]cc(C(F)(F)F)cn1 + hydrogen atom, [H]	487.6
C-H	O=C(O)c1c[c]c(C(F)(F)F)cn1 + hydrogen atom, [H]	477.9
C-H	O=C(O)c1ccc(C(F)(F)F)[c]n1 + hydrogen atom, [H]	460.5

## O=C(O)c1ccc(C(F)(F)F)nc1

bond	radicals formed	enthalpy of homolysis (kJ/mol)
C-O	O=[C]c1ccc(C(F)(F)F)nc1 + hydroxyl radical, [OH]	462.3
C-C	O=[C]O + FC(F)(F)c1cc[c]cn1	444.4
C-C	O=C(O)c1cc[c]nc1 + F[C](F)F	433.4
C-F	O=C(O)c1ccc([C](F)F)nc1 + fluorine atom, [F]	489.5
O-H	[O]C(=O)c1ccc(C(F)(F)F)nc1 + hydrogen atom, [H]	465.4
C-H	O=C(O)c1[c]cc(C(F)(F)F)nc1 + hydrogen atom, [H]	478.1
C-H	O=C(O)c1c[c]c(C(F)(F)F)nc1 + hydrogen atom, [H]	480.8
C-H	O=C(O)c1[c]nc(C(F)(F)F)cc1 + hydrogen atom, [H]	457.3

## O=C(O)c1ccc(CO)nc1

bond	radicals formed	enthalpy of homolysis (kJ/mol)
C-O	O=[C]c1ccc(CO)nc1 + hydroxyl radical, [OH]	460.3
C-C	O=[C]O + OCc1cc[c]cn1	449.6
C-C	O=C(O)c1cc[c]nc1 + [CH2]O	410.7
C-O	[CH2]c1ccc(C(=O)O)cn1 + hydroxyl radical, [OH]	351.0
O-H	[O]C(=O)c1ccc(CO)nc1 + hydrogen atom, [H]	463.2
C-H	O=C(O)c1[c]cc(CO)nc1 + hydrogen atom, [H]	476.6
C-H	O=C(O)c1c[c]c(CO)nc1 + hydrogen atom, [H]	475.8
C-H	O=C(O)c1ccc([CH]O)nc1 + hydrogen atom, [H]	326.1
O-H	[O]Cc1ccc(C(=O)O)cn1 + hydrogen atom, [H]	445.5
C-H	O=C(O)c1[c]nc(CO)cc1 + hydrogen atom, [H]	458.0

## O=C(O)c1ccc(Cc2ccccc2)cn1

bond	radicals formed	enthalpy of homolysis (kJ/mol)
C-O	O=[C]c1ccc(Cc2ccccc2)cn1 + hydroxyl radical, [OH]	472.1
C-C	O=[C]O + [c]1ccc(Cc2ccccc2)cn1	432.0
C-C	O=C(O)c1cc[c]cn1 + benzyl radical, [CH2]c1ccccc1	387.9
C-C	[CH2]c1ccc(C(=O)O)nc1 + phenyl radical, [c]1ccccc1	378.9
O-H	[O]C(=O)c1ccc(Cc2ccccc2)cn1 + hydrogen atom, [H]	471.4
C-H	O=C(O)c1[c]cc(Cc2ccccc2)cn1 + hydrogen atom, [H]	483.5
C-H	O=C(O)c1c[c]c(Cc2ccccc2)cn1 + hydrogen atom, [H]	472.6
C-H	O=C(O)c1ccc([CH]c2ccccc2)cn1 + hydrogen atom, [H]	346.6
C-H	O=C(O)c1ccc(Cc2[c]cccc2)cn1 + hydrogen atom, [H]	471.6
C-H	O=C(O)c1ccc(Cc2c[c]ccc2)cn1 + hydrogen atom, [H]	472.0
C-H	O=C(O)c1ccc(Cc2cc[c]cc2)cn1 + hydrogen atom, [H]	473.4
C-H	O=C(O)c1ccc(Cc2ccccc2)[c]n1 + hydrogen atom, [H]	454.8